**Bonds broken and formed (computed, isolated molecules, 298.15 K, bond dissociation enthalpies in kJ/mol, machine-learned potential, ±2 kJ/mol)**

C=CCNS(=O)(=O)CN(C)C + ClCl -> Cl + C=CC(Cl)NS(=O)(=O)CN(C)C
Broken: H-C in C=CCNS(=O)(=O)CN(C)C 340.3, Cl-Cl in ClCl 242.0
Formed: H-Cl in Cl 431.1, C-Cl in C=CC(Cl)NS(=O)(=O)CN(C)C 279.2
ΔH = 582.3 - 710.3 = -128.0 kJ/mol

C[Si](C)(C)COCc1ccc(N)cc1 + Cl -> C[Si](C)(C)COCc1ccc(N)cc1Cl + [H][H]
Broken: C-H in C[Si](C)(C)COCc1ccc(N)cc1 470.4, Cl-H in Cl 431.1
Formed: C-Cl in C[Si](C)(C)COCc1ccc(N)cc1Cl 405.5, H-H in [H][H] 435.4
ΔH = 901.5 - 840.9 = 60.6 kJ/mol

Nc1cccc(NCCO)c1 + ClCl -> Nc1cc(NCCO)ccc1Cl + Cl
Broken: C-H in Nc1cccc(NCCO)c1 478.2, Cl-Cl in ClCl 242.0
Formed: C-Cl in Nc1cc(NCCO)ccc1Cl 416.5, H-Cl in Cl 431.1
ΔH = 720.2 - 847.6 = -127.4 kJ/mol

CC(=O)CCN(C=O)CN + Cl -> NCl + CC(=O)CCN(C)C=O
Broken: N-C in CC(=O)CCN(C=O)CN 345.9, Cl-H in Cl 431.1
Formed: N-Cl in NCl 256.4, C-H in CC(=O)CCN(C)C=O 393.5
ΔH = 777.0 - 649.9 = 127.1 kJ/mol

CC(=O)OCOC(=O)C(C)O + CCl -> COC(=O)C(C)O + CC(=O)OCCl
Broken: O-C in CC(=O)OCOC(=O)C(C)O 386.0, C-Cl in CCl 349.7
Formed: O-C in COC(=O)C(C)O 376.5, C-Cl in CC(=O)OCCl 338.4
ΔH = 735.7 - 714.9 = 20.8 kJ/mol

CSC(CC1CO1)OC(C)=O + Cl -> CSC(CC1CO1)OC(=O)CCl + [H][H]
Broken: C-H in CSC(CC1CO1)OC(C)=O 414.3, Cl-H in Cl 431.1
Formed: C-Cl in CSC(CC1CO1)OC(=O)CCl 323.1, H-H in [H][H] 435.4
ΔH = 845.4 - 758.5 = 86.9 kJ/mol